Isomers, calculated (gas phase, 298.15 K)

**C12H12O2 (±0.6 kcal/mol)**

isomer: enthalpy above the lowest of these (kcal/mol)
- C=C(/C=C/C(=O)O)c1ccc(C)cc1: 0.0
- C=C(/C=C/C(=O)O)Cc1ccccc1: 1.7

**C4H8N4 (±0.4 kcal/mol)**

- CN(C)/C=C/N=[N+]=[N-]: 65.7
- CN(C)c1cnn[nH]1: 37.9
- Cc1ncn(CN)n1: 5.7
- NCc1nc(N)c[nH]1: 0.5
- CC(C)c1nnn[nH]1: 27.2
- CNCc1nc[nH]n1: 15.9
- NCc1cc(N)n[nH]1: 12.3
- CN(C)c1ncn[nH]1: 15.6
- NCc1c[nH]c(N)n1: 0.0
- NCc1cc(N)[nH]n1: 15.7
- CCNc1nnc[nH]1: 15.8
- CN(C)c1cn[nH]n1: 32.0

**C8H14O2 (±0.2 kcal/mol)**

- CC(C)[C@@H]1CO[C@H](C=O)C1: 0.2
- CC(C)[C@@H]1CO[C@@H](C=O)C1: 0.0

**C12H12ClNO3 (±0.3 kcal/mol)**

- CC(=O)NCC(=O)/C=C(/O)c1ccc(Cl)cc1: 12.5
- CC(=O)NCC(=O)/C=C(\O)c1ccc(Cl)cc1: 0.0

**C12H13NO (±0.2 kcal/mol)**

- CC/C=C\OCc1ccc(C#N)cc1: 0.6
- CC/C=C/OCc1ccc(C#N)cc1: 0.0

**C9H17NO4 (±0.6 kcal/mol)**

- COC(=O)COC(=O)[C@@H](N)C(C)(C)C: 17.9
- CC(=O)OCNC(=O)OCC(C)(C)C: 0.0
- CC(=O)OCOC(=O)NCC(C)(C)C: 1.8
- CC(=O)OCOC(=O)[C@@H](N)C(C)(C)C: 12.7
- COC(=O)CNC(=O)OCC(C)(C)C: 6.9
- CC(=O)O[C@@H](N)C(=O)OCC(C)(C)C: 9.1
- COC(=O)COC(=O)NCC(C)(C)C: 8.6
- COC(=O)[C@@H](N)C(=O)OCC(C)(C)C: 16.6